Distorted molecules, calculated positions (Å), relaxed positions (Å), forces (eV/Å, ±0.009) and work on the way back, half of force times distance (eV). Atoms in the order of the SMILES, hydrogens last

## CC(=O)N/C(C)=C/OC(F)(F)F

20
positions, relaxed positions, forces, work
C 0.31 -3.37 -0.65 0.31 -3.37 -0.64 -0.52 -1.04 0.73 0.00
C 0.17 -2.04 -0.01 0.16 -2.02 0.02 0.04 -0.27 2.88 0.04
O 0.22 -1.86 1.21 0.19 -1.87 1.23 0.06 -0.46 -0.70 -0.01
N -0.01 -1.03 -0.83 0.01 -0.98 -0.86 -0.17 3.53 -4.04 0.15
C -0.06 0.40 -0.58 -0.10 0.39 -0.55 -0.40 -1.71 4.54 0.08
C -0.18 1.23 -1.75 -0.21 1.26 -1.76 -0.45 1.83 -1.75 0.04
C -0.11 0.86 0.72 -0.11 0.86 0.70 0.11 -0.66 -3.07 0.03
O -0.27 2.20 0.90 -0.24 2.23 0.86 -0.10 1.15 -0.50 0.03
C -0.14 2.70 2.14 -0.12 2.67 2.13 1.30 -2.17 -0.15 0.05
F 1.05 2.34 2.67 1.07 2.37 2.66 0.42 0.46 -0.20 0.01
F -0.25 3.97 2.11 -0.26 3.98 2.12 -0.13 1.50 -0.09 0.01
F -1.01 2.17 2.96 -1.05 2.15 2.94 -1.51 -0.22 0.90 0.02
H 0.02 -4.14 0.08 0.04 -4.14 0.08 0.27 0.37 -0.33 0.00
H 1.33 -3.50 -0.92 1.35 -3.52 -0.92 0.77 -0.26 -0.20 0.01
H -0.30 -3.46 -1.52 -0.31 -3.47 -1.53 -0.34 -0.05 -0.61 0.01
H 0.01 -1.16 -1.87 -0.01 -1.21 -1.83 0.00 -0.51 1.62 0.05
H -1.06 0.99 -2.38 -1.08 0.98 -2.36 0.41 -0.01 0.50 0.00
H 0.70 1.12 -2.39 0.68 1.15 -2.39 -0.01 0.14 -0.03 0.00
H -0.28 2.30 -1.46 -0.30 2.30 -1.48 0.18 -0.99 -0.28 0.00
H -0.05 0.24 1.57 -0.04 0.25 1.58 0.08 -0.64 0.78 0.00

Sum of the work: 0.53 eV. Energy above the relaxed shape: 0.54 eV

## C=C[C@@H](N=C=O)C(=O)O

14
positions, relaxed positions, forces, work
C 0.87 -1.93 0.38 0.90 -1.92 0.37 3.07 0.68 -0.59 0.05
C -0.13 -1.13 0.61 -0.16 -1.15 0.61 -2.11 -0.36 0.45 0.04
C -0.11 0.34 0.59 -0.11 0.36 0.59 0.38 1.25 -0.24 0.01
N 1.21 0.88 0.42 1.21 0.88 0.40 -0.57 -0.53 0.94 -0.01
C 1.73 1.43 -0.51 1.74 1.42 -0.54 2.58 1.76 -3.43 0.06
O 2.42 1.94 -1.35 2.41 1.94 -1.34 -1.78 -1.21 2.29 0.02
C -1.05 0.89 -0.48 -1.07 0.88 -0.48 0.11 0.19 -1.36 0.00
O -0.73 1.47 -1.50 -0.74 1.47 -1.47 -0.26 -0.65 1.46 0.02
O -2.32 0.57 -0.17 -2.34 0.56 -0.18 0.32 0.11 0.11 0.00
H 1.90 -1.49 0.16 1.87 -1.50 0.16 -1.40 -0.65 0.27 0.02
H 0.79 -2.98 0.42 0.80 -3.00 0.40 -0.18 -0.77 0.02 0.01
H -1.12 -1.55 0.83 -1.13 -1.57 0.83 0.38 0.18 -0.09 0.00
H -0.49 0.74 1.52 -0.50 0.73 1.55 -0.16 -0.07 0.40 0.01
H -2.83 0.91 -0.91 -2.89 0.89 -0.90 -0.38 0.07 -0.22 0.01

Sum of the work: 0.23 eV. Energy above the relaxed shape: 0.22 eV

## C[Si](C)(C)C(=O)CC(=O)c1ccc(C#N)cc1

32
positions, relaxed positions, forces, work
C -2.84 2.76 1.19 -2.84 2.76 1.19 0.00 0.01 -0.01 0.00
Si -1.63 2.07 -0.04 -1.63 2.07 -0.04 0.02 -0.02 0.16 0.00
C -0.99 3.36 -1.22 -0.99 3.36 -1.22 -0.02 0.03 0.00 0.00
C -2.35 0.62 -0.96 -2.35 0.62 -0.96 -0.02 0.02 0.02 0.00
C -0.16 1.38 1.01 -0.16 1.38 1.01 0.32 0.02 -0.31 0.00
O -0.36 0.97 2.14 -0.36 0.97 2.14 -0.05 -0.04 0.12 0.00
C 1.25 1.29 0.42 1.25 1.29 0.42 -0.47 0.21 -0.91 0.00
C 1.26 0.26 -0.80 1.28 0.23 -0.66 2.69 -4.60 18.16 1.37
O 1.10 0.53 -1.83 1.10 0.53 -1.83 -2.42 3.97 -15.81 0.00
C 1.48 -1.20 -0.26 1.48 -1.20 -0.26 -0.13 0.31 -1.19 0.00
C 1.44 -1.60 1.07 1.44 -1.60 1.07 -0.04 0.32 -0.13 0.00
C 1.61 -2.95 1.40 1.61 -2.95 1.40 0.02 0.04 -0.05 0.00
C 1.83 -3.88 0.38 1.83 -3.88 0.38 0.00 -0.02 -0.05 0.00
C 2.01 -5.26 0.72 2.01 -5.26 0.72 -0.01 0.05 -0.02 0.00
N 2.16 -6.38 0.98 2.16 -6.38 0.98 0.00 -0.03 0.01 0.00
C 1.86 -3.48 -0.96 1.86 -3.48 -0.96 0.04 -0.14 -0.04 0.00
C 1.68 -2.14 -1.27 1.68 -2.14 -1.27 0.01 -0.07 0.24 0.00
H -3.74 3.11 0.69 -3.74 3.11 0.69 -0.03 0.01 -0.01 0.00
H -2.41 3.60 1.74 -2.41 3.60 1.74 0.00 -0.01 -0.01 0.00
H -3.12 2.00 1.92 -3.12 2.00 1.92 0.01 0.00 -0.01 0.00
H -0.27 2.92 -1.91 -0.27 2.92 -1.91 0.00 0.03 -0.02 0.00
H -1.80 3.79 -1.80 -1.80 3.79 -1.80 0.02 -0.01 -0.01 0.00
H -0.50 4.18 -0.68 -0.50 4.18 -0.68 0.00 -0.03 -0.01 0.00
H -3.24 0.93 -1.51 -3.24 0.93 -1.51 0.00 -0.01 -0.01 0.00
H -2.65 -0.18 -0.27 -2.65 -0.18 -0.27 0.02 0.02 -0.01 0.00
H -1.64 0.21 -1.68 -1.64 0.21 -1.68 -0.01 -0.03 -0.03 0.00
H 1.50 2.23 -0.07 1.50 2.23 -0.07 0.00 0.23 0.16 0.00
H 1.95 1.07 1.22 1.95 1.07 1.22 0.07 -0.22 -0.22 0.00
H 1.25 -0.89 1.86 1.25 -0.89 1.86 -0.01 0.01 0.03 0.00
H 1.57 -3.27 2.43 1.57 -3.27 2.43 0.00 0.01 -0.01 0.00
H 2.03 -4.21 -1.73 2.03 -4.21 -1.73 0.00 -0.01 0.01 0.00
H 1.70 -1.81 -2.30 1.70 -1.81 -2.30 -0.01 -0.03 -0.04 0.00

Sum of the work: 1.37 eV. Energy above the relaxed shape: 1.19 eV

## C/C(=C\c1ccc(C)cc1)c1ccc(N)cc1

34
positions, relaxed positions, forces, work
C 1.58 -1.15 -0.48 1.59 -1.16 -0.49 -0.41 -0.04 0.03 0.00
C 0.11 -0.79 -0.20 0.14 -0.83 -0.23 1.89 -3.16 -1.59 0.12
C -0.27 0.41 0.13 -0.29 0.39 0.15 -1.02 0.72 0.73 0.01
C 0.53 1.59 0.37 0.50 1.61 0.38 -2.75 0.81 2.41 0.06
C 1.58 1.98 -0.36 1.61 1.97 -0.39 2.11 -0.85 -3.08 0.08
C 2.27 3.15 -0.15 2.30 3.15 -0.13 2.03 1.37 -0.19 0.03
C 1.91 4.00 0.88 1.91 4.02 0.88 -0.53 0.55 0.45 0.01
C 2.66 5.29 1.18 2.68 5.27 1.17 0.39 -0.55 -0.53 0.01
C 0.77 3.67 1.64 0.78 3.67 1.63 0.28 -1.14 -0.92 0.01
C 0.07 2.49 1.39 0.09 2.50 1.38 2.98 0.73 -1.75 0.04
C -0.84 -1.95 -0.42 -0.83 -1.93 -0.40 -0.02 1.48 1.36 0.03
C -2.00 -2.03 0.41 -1.98 -2.04 0.39 1.38 -0.42 -1.54 0.03
C -2.89 -3.03 0.23 -2.89 -3.07 0.21 -0.61 -1.85 -0.59 0.04
C -2.67 -4.06 -0.75 -2.69 -4.03 -0.78 0.21 1.02 -0.37 0.02
N -3.56 -5.11 -0.92 -3.57 -5.10 -0.93 -1.68 -0.34 0.18 0.01
C -1.55 -3.97 -1.57 -1.53 -3.95 -1.56 0.91 2.38 2.01 0.04
C -0.60 -2.93 -1.35 -0.62 -2.92 -1.36 -2.30 -0.96 0.34 0.02
H 1.79 -2.18 -0.18 1.80 -2.18 -0.17 -0.11 0.17 0.15 0.00
H 1.83 -1.12 -1.55 1.83 -1.10 -1.55 -0.12 0.22 0.23 0.00
H 2.25 -0.48 0.06 2.25 -0.48 0.05 -0.05 -0.11 -0.16 0.00
H -1.32 0.48 0.37 -1.35 0.51 0.34 -0.38 0.49 0.01 0.01
H 1.89 1.37 -1.24 1.92 1.35 -1.21 -0.27 0.45 0.90 0.00
H 3.18 3.41 -0.78 3.15 3.41 -0.75 -1.45 -0.43 0.75 0.03
H 3.54 5.07 1.80 3.56 5.06 1.77 -0.15 0.11 -0.18 0.00
H 3.00 5.75 0.24 3.01 5.75 0.25 -0.10 -0.07 0.48 0.00
H 2.04 5.99 1.73 2.07 5.99 1.73 -0.10 0.07 -0.03 0.00
H 0.45 4.33 2.41 0.44 4.34 2.42 -0.25 0.50 0.55 0.01
H -0.75 2.29 1.96 -0.79 2.26 1.97 -2.05 -0.72 1.24 0.06
H -2.14 -1.33 1.18 -2.15 -1.32 1.18 -0.20 0.88 0.83 0.01
H -3.76 -3.11 0.86 -3.77 -3.13 0.84 -0.15 -0.01 0.11 0.00
H -4.52 -4.88 -0.62 -4.51 -4.90 -0.62 0.94 -0.33 -0.31 0.01
H -3.58 -5.55 -1.85 -3.57 -5.52 -1.84 0.19 0.47 0.66 0.01
H -1.33 -4.67 -2.29 -1.35 -4.70 -2.32 0.16 -1.49 -1.40 0.04
H 0.23 -2.88 -1.99 0.26 -2.88 -1.99 1.23 0.08 -0.78 0.02

Sum of the work: 0.75 eV. Energy above the relaxed shape: 0.73 eV